A relaxed molecule: calculated positions (Å); atoms in the order of the SMILES, hydrogens last

atom	x (Å)	y (Å)	z (Å)
C1	-3.229	1.080	1.663
S2	-3.690	1.326	-0.056
C3	-2.214	0.844	-0.865
N4	-2.286	0.938	-2.202
C5	-1.192	0.575	-2.859
C6	-0.043	0.122	-2.215
C7	-0.064	0.065	-0.827
Si8	1.367	-0.506	0.265
C9	2.798	-0.999	-0.827
C10	1.832	0.916	1.375
C11	0.766	-1.954	1.272
N12	-1.174	0.435	-0.145
H13	-2.395	1.720	1.934
H14	-2.968	0.042	1.845
H15	-4.109	1.349	2.244
H16	-1.237	0.648	-3.939
H17	0.829	-0.169	-2.781
H18	2.525	-1.806	-1.508
H19	3.634	-1.349	-0.220
H20	3.155	-0.157	-1.424
H21	0.961	1.252	1.938
H22	2.209	1.763	0.799
H23	2.604	0.621	2.085
H24	-0.108	-1.667	1.855
H25	0.486	-2.792	0.631
H26	1.539	-2.298	1.960

Bonds of each atom but hydrogen, with their lengths:
C1: S2 1.797, H13 1.086, H14 1.086, H15 1.088
S2: C1 1.797, C3 1.751
C3: S2 1.751, N4 1.342, N12 1.329
N4: C3 1.342, C5 1.327
C5: N4 1.327, C6 1.393, H16 1.083
C6: C5 1.393, C7 1.389, H17 1.080
C7: C6 1.389, Si8 1.888, N12 1.354
Si8: C7 1.888, C9 1.866, C10 1.863, C11 1.863
C9: Si8 1.866, H18 1.091, H19 1.091, H20 1.092
C10: Si8 1.863, H21 1.090, H22 1.091, H23 1.090
C11: Si8 1.863, H24 1.089, H25 1.092, H26 1.091
N12: C3 1.329, C7 1.354

Aromatic bonds: C3:N4, C3:N12, N4:C5, C5:C6, C6:C7, C7:N12

SMILES: CSc1nccc([Si](C)(C)C)n1